Vibrations, calculated (isolated molecules, harmonic)

C#C[C@H]1S[C@](/C=N/O)(NNC=C)C[C@H]1C(C)(C)C, C13H21N3OS:

Harmonic vibrations (cm^-1): 34, 43, 61, 67, 83, 95, 134, 152, 163, 182, 200, 208, 224, 250, 269, 280, 287, 297, 311, 314, 335, 356, 373, 386, 392, 402, 419, 466, 476, 499, 509, 585, 640, 645, 651, 674, 682, 704, 738, 785, 828, 839, 850, 861, 908, 946, 949, 954, 961, 973, 982, 990, 995, 1022, 1042, 1051, 1066, 1068, 1124, 1142, 1154, 1206, 1221, 1230, 1261, 1265, 1286, 1291, 1311, 1322, 1329, 1386, 1387, 1402, 1404, 1429, 1432, 1441, 1461, 1480, 1487, 1493, 1496, 1513, 1516, 1526, 1529, 1689, 1698, 2165, 3022, 3027, 3035, 3041, 3056, 3089, 3096, 3100, 3104, 3107, 3109, 3121, 3130, 3141, 3170, 3183, 3272, 3460, 3476, 3537, 3845
Zero-point energy: 860 kJ/mol
Entropy at 298.15 K (vibrations below 60 cm^-1 counted as 60): 602.7 J/(mol K)
Rotational constants (GHz): 0.479, 0.307, 0.224

C#C[C@H]1S[C@](/C=N/O)(NNC=C)C[C@@H]1C(C)(C)C, C13H21N3OS:

Harmonic vibrations (cm^-1): 27, 40, 68, 74, 79, 103, 123, 157, 168, 176, 196, 226, 228, 248, 271, 275, 287, 297, 307, 324, 329, 351, 377, 386, 403, 417, 422, 471, 482, 495, 504, 570, 595, 647, 651, 661, 690, 752, 767, 795, 848, 853, 860, 903, 919, 950, 952, 960, 964, 976, 994, 1001, 1008, 1035, 1036, 1047, 1058, 1066, 1104, 1146, 1184, 1193, 1221, 1230, 1259, 1272, 1278, 1288, 1304, 1331, 1345, 1356, 1380, 1404, 1408, 1430, 1436, 1444, 1464, 1483, 1486, 1489, 1498, 1515, 1516, 1521, 1523, 1691, 1700, 2172, 3025, 3029, 3034, 3037, 3071, 3086, 3098, 3101, 3104, 3110, 3118, 3121, 3128, 3131, 3171, 3184, 3273, 3439, 3462, 3495, 3840
Zero-point energy: 861 kJ/mol
Entropy at 298.15 K (vibrations below 60 cm^-1 counted as 60): 600.1 J/(mol K)
Rotational constants (GHz): 0.487, 0.290, 0.232

CC(=O)c1ccccc1/C=C(/B(O)O)[C@H]1NCNC[C@H]1F, C14H18BFN2O3:

Harmonic vibrations (cm^-1): 19, 35, 47, 56, 68, 74, 96, 128, 132, 155, 172, 192, 212, 224, 264, 269, 296, 335, 351, 379, 410, 424, 442, 472, 503, 522, 538, 563, 593, 601, 606, 619, 631, 652, 692, 724, 737, 764, 776, 777, 820, 840, 857, 877, 894, 914, 934, 960, 970, 982, 1001, 1015, 1031, 1046, 1047, 1053, 1060, 1090, 1094, 1131, 1143, 1147, 1176, 1182, 1189, 1232, 1268, 1280, 1296, 1310, 1326, 1332, 1351, 1360, 1377, 1384, 1391, 1394, 1405, 1409, 1419, 1475, 1477, 1482, 1490, 1490, 1496, 1517, 1526, 1609, 1644, 1673, 1731, 3024, 3030, 3034, 3049, 3061, 3102, 3115, 3122, 3150, 3166, 3176, 3190, 3202, 3214, 3510, 3511, 3850, 3855
Zero-point energy: 834 kJ/mol
Entropy at 298.15 K (vibrations below 60 cm^-1 counted as 60): 605.0 J/(mol K)
Rotational constants (GHz): 0.444, 0.216, 0.178

CC(=O)c1ccccc1/C=C(\B(O)O)[C@H]1NCNC[C@@H]1F, C14H18BFN2O3:

Harmonic vibrations (cm^-1): 22, 35, 42, 59, 76, 82, 104, 133, 146, 151, 175, 190, 209, 246, 260, 288, 314, 357, 377, 390, 401, 416, 441, 466, 472, 502, 514, 534, 538, 592, 600, 609, 636, 678, 695, 722, 751, 770, 775, 793, 804, 873, 889, 905, 914, 926, 970, 972, 979, 991, 1009, 1030, 1043, 1045, 1063, 1090, 1093, 1100, 1112, 1147, 1153, 1170, 1170, 1182, 1204, 1215, 1238, 1280, 1302, 1315, 1322, 1326, 1334, 1336, 1369, 1386, 1393, 1403, 1403, 1434, 1452, 1472, 1478, 1480, 1486, 1489, 1501, 1502, 1514, 1610, 1644, 1664, 1740, 3004, 3026, 3046, 3048, 3054, 3113, 3121, 3123, 3165, 3174, 3184, 3194, 3204, 3214, 3478, 3519, 3588, 3878
Zero-point energy: 835 kJ/mol
Entropy at 298.15 K (vibrations below 60 cm^-1 counted as 60): 600.7 J/(mol K)
Rotational constants (GHz): 0.491, 0.201, 0.161